Enthalpies of homolysis of N#CC(N)(CCc1ccccc1)c1ccco1 (calculated, gas phase, 298.15 K, from a machine-learned potential, ±0.6 kcal/mol):

bond: radicals formed, enthalpy of homolysis (kcal/mol)
C-C: [C]#N + N[C](CCc1ccccc1)c1ccco1, 96.7
C-N: N#C[C](CCc1ccccc1)c1ccco1 + amino radical ([NH2]), 62.9
C-C: N#C[C](N)c1ccco1 + [CH2]Cc1ccccc1, 64.6
C-C: [CH2]C(N)(C#N)c1ccco1 + benzyl radical ([CH2]c1ccccc1), 81.2
C-C: [CH2]CC(N)(C#N)c1ccco1 + phenyl radical ([c]1ccccc1), 103.0
C-C: N#C[C](N)CCc1ccccc1 + [c]1ccco1, 94.0
N-H: N#CC([NH])(CCc1ccccc1)c1ccco1 + hydrogen atom ([H]), 102.7
C-H: N#CC(N)([CH]Cc1ccccc1)c1ccco1 + hydrogen atom ([H]), 100.9
C-H: N#CC(N)(C[CH]c1ccccc1)c1ccco1 + hydrogen atom ([H]), 88.1
C-H: N#CC(N)(CCc1[c]cccc1)c1ccco1 + hydrogen atom ([H]), 112.7
C-H: N#CC(N)(CCc1c[c]ccc1)c1ccco1 + hydrogen atom ([H]), 112.5
C-H: N#CC(N)(CCc1cc[c]cc1)c1ccco1 + hydrogen atom ([H]), 113.0
C-H: N#CC(N)(CCc1ccccc1)c1[c]cco1 + hydrogen atom ([H]), 120.7
C-H: N#CC(N)(CCc1ccccc1)c1c[c]co1 + hydrogen atom ([H]), 120.0
C-H: N#CC(N)(CCc1ccccc1)c1cc[c]o1 + hydrogen atom ([H]), 120.0